Effects of one substituent, calculated (gas phase, 298.15 K, ±2 kJ/mol)

Bond dissociation enthalpy

substituent	molecule	product	bond dissociation enthalpy (kJ/mol)
acetyl	1-acetylnaphthalene, CC(=O)c1cccc2ccccc12	CC(=O)c1[c]ccc2ccccc12 + [H]	463.5
benzyl	1-benzylnaphthalene, c1ccc(Cc2cccc3ccccc23)cc1	[c]1ccc2ccccc2c1Cc1ccccc1 + [H]	471.1
methoxy	1-methoxynaphthalene, COc1cccc2ccccc12	COc1[c]ccc2ccccc12 + [H]	472.0
phenyl	1-phenylnaphthalene, c1ccc(-c2cccc3ccccc23)cc1	[c]1ccc2ccccc2c1-c1ccccc1 + [H]	472.6
nitro	1-nitronaphthalene, O=[N+]([O-])c1cccc2ccccc12	O=[N+]([O-])c1[c]ccc2ccccc12 + [H]	482.1

substituent,molecule,product,bond dissociation enthalpy (kJ/mol)
2-thienyl,COC(O)(Cc1cccs1)OC,CO[C](O)OC + [CH2]c1cccs1,315.9
vinyl,C=CCC(O)(OC)OC,[CH2]C=C + CO[C](O)OC,316.0
H,COC(C)(O)OC,CO[C](O)OC + [CH3],378.0
fluoromethyl,COC(O)(CCF)OC,CO[C](O)OC + [CH2]CF,378.2
methylsulfonyl,COC(O)(CS(C)(=O)=O)OC,CO[C](O)OC + [CH2]S(C)(=O)=O,395.1

Deprotonation enthalpy

substituent,molecule,product,deprotonation enthalpy (kJ/mol)
cyano,N#CCC(=O)C(O)C(=O)O,N#C[CH-]C(=O)C(O)C(=O)O,1333.5
4-fluorophenyl,O=C(O)C(O)C(=O)Cc1ccc(F)cc1,O=C(O)C(O)C(=O)[CH-]c1ccc(F)cc1,1379.8
vinyl,C=CCC(=O)C(O)C(=O)O,C=C[CH-]C(=O)C(O)C(=O)O,1392.2
dimethylphosphino,CP(C)CC(=O)C(O)C(=O)O,CP(C)[CH-]C(=O)C(O)C(=O)O,1407.9
trimethylsilyl,C[Si](C)(C)CC(=O)C(O)C(=O)O,C[Si](C)(C)[CH-]C(=O)C(O)C(=O)O,1418.1